Acidities (calculated, gas phase, 298.15 K, ±0.5 kcal/mol):

CC(=O)NCC(=O)C=CO

| ion formed | atom | deprotonation enthalpy (kcal/mol) |
| --- | --- | --- |
| CC(=O)NCC(=O)C=C[O-] | O | 331.7 |
| CC(=O)N[CH-]C(=O)C=CO | C | 343.3 |
| CC(=O)[N-]CC(=O)C=CO | N | 350.5 |
| [CH2-]C(=O)NCC(=O)C=CO | C | 369.7 |

O=S(=O)(Nc1cccc2ncsc12)c1ccccc1

| ion formed | atom | deprotonation enthalpy (kcal/mol) |
| --- | --- | --- |
| O=S(=O)([N-]c1cccc2ncsc12)c1ccccc1 | N | 326.6 |

CC(C)C1CCC(=O)C(C2CC2)C1

| ion formed | atom | deprotonation enthalpy (kcal/mol) |
| --- | --- | --- |
| CC(C)C1CCC(=O)[C-](C2CC2)C1 | C | 364.4 |
| CC(C)C1C[CH-]C(=O)C(C2CC2)C1 | C | 365.8 |

NC(=O)N1CCOC(N)C1

| ion formed | atom | deprotonation enthalpy (kcal/mol) |
| --- | --- | --- |
| [NH-]C(=O)N1CCOC(N)C1 | N | 356.4 |
| [NH-]C1CN(C(N)=O)CCO1 | N | 376.7 |

ON=CNc1ncc(C(F)(F)S)cn1

| ion formed | atom | deprotonation enthalpy (kcal/mol) |
| --- | --- | --- |
| ON=CNc1ncc(C(F)(F)[S-])cn1 | S | 324.1 |
| ON=C[N-]c1ncc(C(F)(F)S)cn1 | N | 344.0 |
| [O-]N=CNc1ncc(C(F)(F)S)cn1 | O | 349.0 |

CC(=O)Oc1cscc1CO

| ion formed | atom | deprotonation enthalpy (kcal/mol) |
| --- | --- | --- |
| [CH2-]C(=O)Oc1cscc1CO | C | 353.4 |
| CC(=O)Oc1cscc1C[O-] | O | 363.2 |

CC(=O)OCC(=O)C=CCC=O

| ion formed | atom | deprotonation enthalpy (kcal/mol) |
| --- | --- | --- |
| CC(=O)OCC(=O)C=C[CH-]C=O | C | 328.7 |
| CC(=O)O[CH-]C(=O)C=CCC=O | C | 348.3 |
| [CH2-]C(=O)OCC(=O)C=CCC=O | C | 360.9 |

C=NC(=O)CCC(=O)O

| ion formed | atom | deprotonation enthalpy (kcal/mol) |
| --- | --- | --- |
| C=NC(=O)CCC(=O)[O-] | O | 336.9 |
| C=NC(=O)[CH-]CC(=O)O | C | 338.3 |
| C=NC(=O)C[CH-]C(=O)O | C | 358.1 |